Conformers, computed (isolated molecules, atoms numbered as in the SMILES, hydrogens last, machine-learned potential, ±0.4 kJ/mol)

**C/C=C\c1c(F)cn(C)c1OCc1ccccn1**

conformer: shape | relative energy (kJ/mol)
- 1: C2-C3-C4-C5 146°; N8-C10-O11-C12 109°; C10-O11-C12-C13 -65°; O11-C12-C13-C14 88° | 0.00
- 2: C2-C3-C4-C5 43°; N8-C10-O11-C12 -116°; C10-O11-C12-C13 51°; O11-C12-C13-C14 -105° | 1.66
- 3: C2-C3-C4-C5 41°; N8-C10-O11-C12 -112°; C10-O11-C12-C13 52°; O11-C12-C13-C14 -98° | 1.94
- 4: C2-C3-C4-C5 40°; N8-C10-O11-C12 102°; C10-O11-C12-C13 -64°; O11-C12-C13-C14 88° | 7.42

**C=C[C@@H](CC=O)CC1CC1**

- 1: C1-C2-C3-C4 119°; C2-C3-C4-C5 -166°; C3-C4-C5-O6 6°; C2-C3-C7-C8 68°; C3-C7-C8-C9 82° | 0.00
- 2: C1-C2-C3-C4 -6°; C2-C3-C4-C5 -170°; C3-C4-C5-O6 7°; C2-C3-C7-C8 -70°; C3-C7-C8-C9 -163° | 2.38
- 3: C1-C2-C3-C4 111°; C2-C3-C4-C5 -74°; C3-C4-C5-O6 -14°; C2-C3-C7-C8 63°; C3-C7-C8-C9 152° | 3.33
- 4: C1-C2-C3-C4 -10°; C2-C3-C4-C5 -165°; C3-C4-C5-O6 6°; C2-C3-C7-C8 65°; C3-C7-C8-C9 150° | 3.46
- 5: C1-C2-C3-C4 116°; C2-C3-C4-C5 -165°; C3-C4-C5-O6 7°; C2-C3-C7-C8 66°; C3-C7-C8-C9 -89° | 3.87

**O=C([SiH3])/C=C/[C@@H](O)CCl**

- 1: O1-C2-C4-C5 179°; C4-C5-C6-O7 -6°; C5-C6-O7-H16 175°; C5-C6-C8-Cl9 177° | 0.00
- 2: O1-C2-C4-C5 178°; C4-C5-C6-O7 4°; C5-C6-O7-H16 71°; C5-C6-C8-Cl9 -65° | 1.50
- 3: O1-C2-C4-C5 3°; C4-C5-C6-O7 -2°; C5-C6-O7-H16 176°; C5-C6-C8-Cl9 178° | 3.64
- 4: O1-C2-C4-C5 178°; C4-C5-C6-O7 -137°; C5-C6-O7-H16 72°; C5-C6-C8-Cl9 -68° | 5.81
- 5: O1-C2-C4-C5 -1°; C4-C5-C6-O7 3°; C5-C6-O7-H16 73°; C5-C6-C8-Cl9 -67° | 6.70

**O=C([SiH3])/C=C\[C@@H](O)CCl**

- 1: O1-C2-C4-C5 -22°; C4-C5-C6-O7 72°; C5-C6-O7-H16 -71°; C5-C6-C8-Cl9 61°; hydrogen bond O7-H···O1 1.96 Å | 0.00
- 2: O1-C2-C4-C5 20°; C4-C5-C6-O7 155°; C5-C6-O7-H16 174°; C5-C6-C8-Cl9 -177° | 0.03
- 3: O1-C2-C4-C5 21°; C4-C5-C6-O7 154°; C5-C6-O7-H16 174°; C5-C6-C8-Cl9 -176° | 0.35
- 4: O1-C2-C4-C5 8°; C4-C5-C6-O7 -49°; C5-C6-O7-H16 59°; C5-C6-C8-Cl9 59°; hydrogen bond O7-H···O1 1.80 Å | 4.36
- 5: O1-C2-C4-C5 -21°; C4-C5-C6-O7 72°; C5-C6-O7-H16 -70°; C5-C6-C8-Cl9 -59°; hydrogen bond O7-H···O1 1.98 Å | 6.07

**FC(F)[C@@H]1CCCO[C@@H]2CCC[C@@H](Cl)[C@@]21F**

- 1: F1-C2-C4-C5 -77°; O8 on C9 axial; Cl14 on C13 equatorial; F16 on C15 axial; C4 on C15 equatorial | 0.00
- 2: F1-C2-C4-C5 -170° | 2.65
- 3: F1-C2-C4-C5 -180°; O8 on C9 axial; Cl14 on C13 equatorial; F16 on C15 axial; C4 on C15 equatorial | 4.45
- 4: F1-C2-C4-C5 -41° | 16.07
- 5: F1-C2-C4-C5 79° | 20.58

**FC(F)[C@@H]1CCCO[C@@H]2CCC[C@@H](Cl)[C@]21F**

- 1: F1-C2-C4-C5 -174°; O8 on C9 equatorial; Cl14 on C13 axial; F16 on C15 axial; C4 on C15 equatorial | 0.00
- 2: F1-C2-C4-C5 59°; O8 on C9 equatorial; Cl14 on C13 axial; F16 on C15 axial; C4 on C15 equatorial | 10.48
- 3: F1-C2-C4-C5 -176°; O8 on C9 equatorial; Cl14 on C13 axial; F16 on C15 axial; C4 on C15 equatorial | 18.35
- 4: F1-C2-C4-C5 66°; O8 on C9 equatorial; Cl14 on C13 axial; F16 on C15 axial; C4 on C15 equatorial | 25.33
- 5: F1-C2-C4-C5 64° | 33.32